**Proton affinities of CC(=O)OC1=CCCC1, calculated (isolated molecules, 298.15 K, from a machine-learned potential, ±2 kJ/mol)**

ion formed: atom | proton affinity (kJ/mol)
CC(=[OH+])OC1=CCCC1: O | 839
CC(=O)[OH+]C1=CCCC1: O | 757